**Heats of reaction, calculated (gas phase, 298.15 K, machine-learned potential, ±0.03 eV)**

reaction,type,reaction enthalpy (eV)
CC(=O)NC1CCN(CN)C(Cl)C1 + Cl (hydrogen chloride) = CC(=O)NC1CCN(CN)CC1 + ClCl (chlorine),reverse of the chlorination of a saturated carbon,1.616
NCN1CCC(NC(=O)CCl)CC1 + Cl (hydrogen chloride) = CC(=O)NC1CCN(CN)CC1 + ClCl (chlorine),reverse of the chlorination of a saturated carbon,1.168
Oc1ncc(F)c(Cl)n1 + Cl (hydrogen chloride) = Oc1ncc(F)cn1 + ClCl (chlorine),reverse of the chlorination of the aromatic ring,1.241
O=[N+]([O-])c1nc(O)ncc1F + O (water) = Oc1ncc(F)cn1 + O[N+](=O)[O-] (nitric acid),reverse of the nitration of the aromatic ring with nitric acid,0.895
CS(=O)C1OC1Cl + Cl (hydrogen chloride) = CS(=O)C1CO1 (methylsulfinyloxirane) + ClCl (chlorine),reverse of the chlorination of a saturated carbon,1.279
CS(=O)C1(Cl)CO1 + Cl (hydrogen chloride) = CS(=O)C1CO1 (methylsulfinyloxirane) + ClCl (chlorine),reverse of the chlorination of a saturated carbon,1.317
C=CC(C)C=[N+]=[N-] + Cl (hydrogen chloride) = CC(C=[N+]=[N-])CCCl,reverse of the loss of hydrogen chloride,-0.670
CCC(C)C=[N+]=[N-] + CCl (chloromethane) = CC(C=[N+]=[N-])CCCl + C (methane),reverse of the exchange of groups with methane,-0.212